# Calculated enthalpies of homolysis of Fc1nccc(Cl)n1 (gas phase, 298.15 K, ±0.5 kcal/mol)

bond	radicals formed	enthalpy of homolysis (kcal/mol)
C-F	fluorine atom ([F]) + Clc1ccn[c]n1	129.3
C-H	Fc1nc[c]c(Cl)n1 + hydrogen atom ([H])	117.5
C-H	Fc1n[c]cc(Cl)n1 + hydrogen atom ([H])	108.9
C-Cl	Fc1n[c]ccn1 + chlorine atom ([Cl])	92.6